Electron affinities of radicals (calculated, gas phase, 298.15 K, ±2 kJ/mol)

radical,anion,electron affinity (kJ/mol)
CN(C)C=COCC[O],CN(C)C=COCC[O-],206.1